**Conformers, computed (gas phase, atoms numbered as in the SMILES, hydrogens last, from a machine-learned potential, ±0.4 kJ/mol)**

CN(C=O)c1nocc1N

{"conformer": "1", "shape": "C1-N2-C3-O4 -169°; C1-N2-C5-N6 24°; C8-C9-N10-H16 14°; hydrogen bond N10-H···O4 1.97 Å", "relative_energy_kj_per_mol": 0.00}
{"conformer": "2", "shape": "C1-N2-C3-O4 8°; C1-N2-C5-N6 18°; C8-C9-N10-H16 -6°", "relative_energy_kj_per_mol": 10.86}
{"conformer": "3", "shape": "C1-N2-C3-O4 5°; C1-N2-C5-N6 123°; C8-C9-N10-H16 13°", "relative_energy_kj_per_mol": 12.24}

O=C(Cl)Cc1ccncc1

{"conformer": "1", "shape": "O1-C2-C4-C5 -106°; C2-C4-C5-C6 -104°", "relative_energy_kj_per_mol": 0.00}
{"conformer": "2", "shape": "O1-C2-C4-C5 2°; C2-C4-C5-C6 102°", "relative_energy_kj_per_mol": 0.54}

O=Cc1ccc(S)cn1

{"conformer": "1", "shape": "O1-C2-C3-C4 0°; C5-C6-S7-H13 -180°", "relative_energy_kj_per_mol": 0.00}
{"conformer": "2", "shape": "O1-C2-C3-C4 0°; C5-C6-S7-H13 3°", "relative_energy_kj_per_mol": 1.43}
{"conformer": "3", "shape": "O1-C2-C3-C4 -180°; C5-C6-S7-H13 179°", "relative_energy_kj_per_mol": 17.88}
{"conformer": "4", "shape": "O1-C2-C3-C4 -179°; C5-C6-S7-H13 -1°", "relative_energy_kj_per_mol": 19.72}